**Bond dissociation enthalpy by substituent, calculated (gas phase, 298.15 K, from a machine-learned potential, ±1.9 kJ/mol)**

substituent	molecule	product	bond dissociation enthalpy (kJ/mol)
dimethylamino	CN(C)CC#CCCN	[C]#CCN(C)C + [CH2]CN	523
amino	NCC#CCCN	[C]#CCN + [CH2]CN	523
H	CC#CCCN	[C]#CC + [CH2]CN	524
methyl	CCC#CCCN	[C]#CCC + [CH2]CN	524
ethyl	CCCC#CCCN	[C]#CCCC + [CH2]CN	524
isopropyl	CC(C)CC#CCCN	[C]#CCC(C)C + [CH2]CN	525
hydroxymethyl	NCCC#CCCO	[CH2]CN + [C]#CCCO	525
tert-butyl	CC(C)(C)CC#CCCN	[C]#CCC(C)(C)C + [CH2]CN	525
methoxy	COCC#CCCN	[C]#CCOC + [CH2]CN	526
phenyl	NCCC#CCc1ccccc1	[CH2]CN + [C]#CCc1ccccc1	526
vinyl	C=CCC#CCCN	[C]#CCC=C + [CH2]CN	527
acetamido	CC(=O)NCC#CCCN	[C]#CCNC(C)=O + [CH2]CN	529
mercapto	NCCC#CCS	[CH2]CN + [C]#CCS	529
benzyl	NCCC#CCCc1ccccc1	[CH2]CN + [C]#CCCc1ccccc1	531
bromo	NCCC#CCBr	[CH2]CN + [C]#CCBr	532
acetoxy	CC(=O)OCC#CCCN	[C]#CCOC(C)=O + [CH2]CN	533
cyano	N#CCC#CCCN	[C]#CCC#N + [CH2]CN	533
methoxycarbonyl	COC(=O)CC#CCCN	[C]#CCC(=O)OC + [CH2]CN	534
carbamoyl	NCCC#CCC(N)=O	[CH2]CN + [C]#CCC(N)=O	536
methylsulfonyl	CS(=O)(=O)CC#CCCN	[C]#CCS(C)(=O)=O + [CH2]CN	541